Computed bond strengths of c1cnc2c(c1)CCS2 (gas phase, 298.15 K, ±2 kJ/mol):

| bond | radicals formed | bond dissociation enthalpy (kJ/mol) |
| --- | --- | --- |
| C-H | [c]1cnc2c(c1)CCS2 + hydrogen atom ([H]) | 476.1 |
| C-H | [c]1ccc2c(n1)SCC2 + hydrogen atom ([H]) | 452.9 |
| C-H | [c]1ccnc2c1CCS2 + hydrogen atom ([H]) | 467.0 |
| C-H | [CH]1CSc2ncccc21 + hydrogen atom ([H]) | 352.8 |
| C-H | [CH]1Cc2cccnc2S1 + hydrogen atom ([H]) | 380.2 |